Computed conformers of CCO[C@]12C[C@H](Cl)NC[C@H]1SC[C@]2(C)NC (isolated molecules, atoms numbered as in the SMILES, hydrogens last, ±0.1 kcal/mol)

| conformer | shape | relative energy (kcal/mol) |
| --- | --- | --- |
| 1 | C1-C2-O3-C4 168°; C2-O3-C4-C5 -67°; C12-C13-N15-C16 62°; O3 on C4 axial; C13 on C4 equatorial; Cl7 on C6 axial; S11 on C10 axial | 0.00 |
| 2 | C1-C2-O3-C4 -160°; C2-O3-C4-C5 71°; C12-C13-N15-C16 58° | 0.68 |
| 3 | C1-C2-O3-C4 179°; C2-O3-C4-C5 135°; C12-C13-N15-C16 -43°; O3 on C4 axial; C13 on C4 equatorial; Cl7 on C6 axial; S11 on C10 axial | 2.42 |
| 4 | C1-C2-O3-C4 73°; C2-O3-C4-C5 -83°; C12-C13-N15-C16 51°; O3 on C4 axial; C13 on C4 equatorial; Cl7 on C6 axial; S11 on C10 axial | 4.21 |
| 5 | C1-C2-O3-C4 172°; C2-O3-C4-C5 -62°; C12-C13-N15-C16 40° | 4.46 |